Enthalpies of homolysis (computed, isolated molecules, 298.15 K, machine-learned potential, ±0.02 eV):

NCCNC(=O)OCC1CC1:

bond: radicals formed, enthalpy of homolysis (eV)
- C-C: [CH2]N + [CH2]NC(=O)OCC1CC1, 3.367
- C-O: NCCNC([O])=O + [CH2]C1CC1, 3.737
- C-N: amino radical ([NH2]) + [CH2]CNC(=O)OCC1CC1, 3.795
- C-H: N[CH]CNC(=O)OCC1CC1 + hydrogen atom ([H]), 3.973
- C-H: NC[CH]NC(=O)OCC1CC1 + hydrogen atom ([H]), 4.012
- C-H: NCCNC(=O)O[CH]C1CC1 + hydrogen atom ([H]), 4.194
- C-N: [CH2]CN + [NH]C(=O)OCC1CC1, 4.247
- C-C: [CH2]OC(=O)NCCN + [CH]1CC1, 4.261
- C-O: NCCN[C]=O + [O]CC1CC1, 4.275
- N-H: [NH]CCNC(=O)OCC1CC1 + hydrogen atom ([H]), 4.326
- C-N: [NH]CCN + O=[C]OCC1CC1, 4.402
- N-H: NCC[N]C(=O)OCC1CC1 + hydrogen atom ([H]), 4.676
- C-H: NCCNC(=O)OC[C]1CC1 + hydrogen atom ([H]), 4.690
- C-H: NCCNC(=O)OCC1[CH]C1 + hydrogen atom ([H]), 4.719

NCCNC(=O)OCCl:

- C-C: [CH2]N + [CH2]NC(=O)OCCl, 3.383
- C-Cl: [CH2]OC(=O)NCCN + chlorine atom ([Cl]), 3.513
- C-O: NCCNC([O])=O + [CH2]Cl, 3.664
- C-N: amino radical ([NH2]) + [CH2]CNC(=O)OCCl, 3.730
- C-H: N[CH]CNC(=O)OCCl + hydrogen atom ([H]), 3.978
- C-H: NC[CH]NC(=O)OCCl + hydrogen atom ([H]), 4.033
- C-O: NCCN[C]=O + [O]CCl, 4.095
- C-H: NCCNC(=O)O[CH]Cl + hydrogen atom ([H]), 4.181
- C-N: [CH2]CN + [NH]C(=O)OCCl, 4.243
- N-H: [NH]CCNC(=O)OCCl + hydrogen atom ([H]), 4.355
- C-N: [NH]CCN + O=[C]OCCl, 4.427
- N-H: NCC[N]C(=O)OCCl + hydrogen atom ([H]), 4.756

NCCOC(=O)NCBr:

- C-Br: [CH2]NC(=O)OCCN + bromine atom ([Br]), 2.838
- C-C: [CH2]N + [CH2]OC(=O)NCBr, 3.614
- C-N: amino radical ([NH2]) + [CH2]COC(=O)NCBr, 3.772
- C-H: N[CH]COC(=O)NCBr + hydrogen atom ([H]), 3.965
- C-O: [CH2]CN + [O]C(=O)NCBr, 4.001
- C-N: [NH]C(=O)OCCN + [CH2]Br, 4.189
- C-H: NCCOC(=O)N[CH]Br + hydrogen atom ([H]), 4.196
- C-H: NC[CH]OC(=O)NCBr + hydrogen atom ([H]), 4.278
- C-O: NCC[O] + O=[C]NCBr, 4.391
- N-H: [NH]CCOC(=O)NCBr + hydrogen atom ([H]), 4.393
- C-N: NCCO[C]=O + [NH]CBr, 4.408
- N-H: NCCOC(=O)[N]CBr + hydrogen atom ([H]), 4.725

NCCOC(=O)NCC(=O)O:

- C-C: [CH2]N + [CH2]OC(=O)NCC(=O)O, 3.585
- C-H: NCCOC(=O)N[CH]C(=O)O + hydrogen atom ([H]), 3.615
- C-C: [CH2]NC(=O)OCCN + O=[C]O, 3.734
- C-N: amino radical ([NH2]) + [CH2]COC(=O)NCC(=O)O, 3.772
- C-H: N[CH]COC(=O)NCC(=O)O + hydrogen atom ([H]), 3.870
- C-O: [CH2]CN + [O]C(=O)NCC(=O)O, 3.943
- C-N: [NH]C(=O)OCCN + [CH2]C(=O)O, 3.976
- C-H: NC[CH]OC(=O)NCC(=O)O + hydrogen atom ([H]), 4.252
- C-O: NCC[O] + O=[C]NCC(=O)O, 4.314
- N-H: [NH]CCOC(=O)NCC(=O)O + hydrogen atom ([H]), 4.361
- C-N: NCCO[C]=O + [NH]CC(=O)O, 4.385
- N-H: NCCOC(=O)[N]CC(=O)O + hydrogen atom ([H]), 4.770
- C-O: NCCOC(=O)NC[C]=O + hydroxyl radical ([OH]), 4.771
- O-H: NCCOC(=O)NCC([O])=O + hydrogen atom ([H]), 4.816

NCCOC(=O)NCC(F)(F)F:

- C-C: [CH2]N + [CH2]OC(=O)NCC(F)(F)F, 3.609
- C-N: amino radical ([NH2]) + [CH2]COC(=O)NCC(F)(F)F, 3.773
- C-H: N[CH]COC(=O)NCC(F)(F)F + hydrogen atom ([H]), 3.866
- C-O: [CH2]CN + [O]C(=O)NCC(F)(F)F, 3.984
- C-C: [CH2]NC(=O)OCCN + F[C](F)F, 4.043
- C-H: NCCOC(=O)N[CH]C(F)(F)F + hydrogen atom ([H]), 4.169
- C-N: [NH]C(=O)OCCN + [CH2]C(F)(F)F, 4.215
- C-H: NC[CH]OC(=O)NCC(F)(F)F + hydrogen atom ([H]), 4.314
- N-H: [NH]CCOC(=O)NCC(F)(F)F + hydrogen atom ([H]), 4.356
- C-O: NCC[O] + O=[C]NCC(F)(F)F, 4.359
- C-N: NCCO[C]=O + [NH]CC(F)(F)F, 4.424
- N-H: NCCOC(=O)[N]CC(F)(F)F + hydrogen atom ([H]), 4.739
- C-F: NCCOC(=O)NC[C](F)F + fluorine atom ([F]), 5.546

NCCOC(=O)NCC1CC1:

- C-C: [CH2]N + [CH2]OC(=O)NCC1CC1, 3.585
- C-N: amino radical ([NH2]) + [CH2]COC(=O)NCC1CC1, 3.794
- C-H: N[CH]COC(=O)NCC1CC1 + hydrogen atom ([H]), 3.888
- C-O: [CH2]CN + [O]C(=O)NCC1CC1, 3.908
- C-H: NCCOC(=O)N[CH]C1CC1 + hydrogen atom ([H]), 4.040
- C-C: [CH2]NC(=O)OCCN + [CH]1CC1, 4.041
- C-N: [NH]C(=O)OCCN + [CH2]C1CC1, 4.071
- C-H: NC[CH]OC(=O)NCC1CC1 + hydrogen atom ([H]), 4.269
- C-O: NCC[O] + O=[C]NCC1CC1, 4.300
- N-H: [NH]CCOC(=O)NCC1CC1 + hydrogen atom ([H]), 4.360
- C-N: NCCO[C]=O + [NH]CC1CC1, 4.404
- C-H: NCCOC(=O)NC[C]1CC1 + hydrogen atom ([H]), 4.624
- N-H: NCCOC(=O)[N]CC1CC1 + hydrogen atom ([H]), 4.678
- C-H: NCCOC(=O)NCC1[CH]C1 + hydrogen atom ([H]), 4.726